**Reaction energies, computed (gas phase, 298.15 K, ±0.7 kcal/mol)**

reaction	type	heat of reaction (kcal/mol)	Gibbs energy of reaction (kcal/mol)
COCCOCOCS(C)=O + C (methane) = CCOCOCS(C)=O + COC (dimethyl ether)	exchange of groups with methane	3.9	2.0
COCCOCOCS(C)=O + ClCl (chlorine) = COCCOCOC(Cl)S(C)=O + Cl (hydrogen chloride)	chlorination of a saturated carbon	-30.0	-28.8